## Acidities (calculated, isolated molecules, 298.15 K, ±0.4 kcal/mol)

### N#CNC(N)=O

ion formed,atom,deprotonation enthalpy (kcal/mol)
N#C[N-]C(N)=O,N,329.3
N#CNC([NH-])=O,N,344.2

### NC(=O)NB(O)O

ion formed,atom,deprotonation enthalpy (kcal/mol)
NC(=O)NB([O-])O,O,343.9
[NH-]C(=O)NB(O)O,N,348.1
NC(=O)[N-]B(O)O,N,353.5

### NC(=O)NC(F)F

ion formed,atom,deprotonation enthalpy (kcal/mol)
NC(=O)[N-]C(F)F,N,342.5
[NH-]C(=O)NC(F)F,N,348.3

### NC(=O)NC(N)=O

ion formed,atom,deprotonation enthalpy (kcal/mol)
[NH-]C(=O)NC(N)=O,N,344.6
NC(=O)[N-]C(N)=O,N,346.8